# Computed molecules in contact (gas phase, best geometry found, against the relaxed molecules far apart, from a machine-learned potential, ±0.004 eV)

{"pair": "Oc1ccccc1 with CP", "energy_gained_on_contact_ev": 0.212, "closest_contact": "H···P 2.49 Å"}